## Computed reaction energies (gas phase, 298.15 K, ±3 kJ/mol)

reaction: type, heat of reaction (kJ/mol)
CSCC(C)P(C)(C)=O + ClCl → CC(CSCCl)P(C)(C)=O + Cl: chlorination of a saturated carbon, -113
CSCC(C)P(C)(C)=O + C → CC(C)P(C)(C)=O + CSC: exchange of groups with methane, 15
CSCC(C)P(C)(C)=O + OO → CC(CS(C)=O)P(C)(C)=O + O: oxidation of the sulfur atom with hydrogen peroxide, -222
CSCC(C)P(C)(C)=O + C → CC + CSCCP(C)(C)=O: exchange of groups with methane, 14
C#CC(O)=CC(C)=O + Cl → C#CC(O)(Cl)CC(C)=O: addition of hydrogen chloride to the C=C bond, -3
C#CC(O)=CC(C)=O + C → C#CC(O)=CC + CC=O: exchange of groups with methane, 79
C#CC(O)=CC(C)=O + BrBr → C#CC(O)(Br)C(Br)C(C)=O: addition of bromine to the C=C bond, -46
C#CC(O)=CC(C)=O + O → C#CC(O)(O)CC(C)=O: addition of water to the C=C bond, -12
COc1nccc(NC(C)=O)n1 + O[N+](=O)[O-] → COc1ncc([N+](=O)[O-])c(NC(C)=O)n1 + O: nitration of the aromatic ring with nitric acid, -103
COc1nccc(NC(C)=O)n1 + C → CC + COc1nccc(NC=O)n1: exchange of groups with methane, 38
COc1nccc(NC(C)=O)n1 + O → CC(=O)O + COc1nccc(N)n1: hydrolysis of the C(=O)-N bond, 0
COc1nccc(NC(C)=O)n1 + ClCl → COc1nccc(NC(=O)CCl)n1 + Cl: chlorination of a saturated carbon, -108
ON=Cc1cncc2ncnnc12 + C → C=NO + Cc1cncc2ncnnc12: exchange of groups with methane, 23
ON=Cc1cncc2ncnnc12 + O[N+](=O)[O-] → O=[N+]([O-])c1nnc2c(C=NO)cncc2n1 + O: nitration of the aromatic ring with nitric acid, -88
ON=Cc1cncc2ncnnc12 + [H][H] → ONCc1cncc2ncnnc12: hydrogenation of the C=N bond, -61
ON=Cc1cncc2ncnnc12 + ClCl → ON=Cc1cncc2nc(Cl)nnc12 + Cl: chlorination of the aromatic ring, -118
CS(=O)(=O)OCC(=O)NCC(F)(F)F + C → CCNC(=O)COS(C)(=O)=O + FC(F)F: exchange of groups with methane, 28
CS(=O)(=O)OCC(=O)NCC(F)(F)F + ClCl → O=C(COS(=O)(=O)CCl)NCC(F)(F)F + Cl: chlorination of a saturated carbon, -89
CS(=O)(=O)OCC(=O)NCC(F)(F)F + C → CCOS(C)(=O)=O + O=CNCC(F)(F)F: exchange of groups with methane, 31
CS(=O)(=O)OCC(=O)NCC(F)(F)F + O → CS(=O)(=O)O + O=C(CO)NCC(F)(F)F: hydrolysis of the sulfonate or sulfate, 13
O=C(NOc1ccccc1)Nc1ccc(F)cc1 + O[N+](=O)[O-] → O=C(NOc1ccc([N+](=O)[O-])cc1)Nc1ccc(F)cc1 + O: nitration of the aromatic ring with nitric acid, -126
O=C(NOc1ccccc1)Nc1ccc(F)cc1 + O → NOc1ccccc1 + O=C(O)Nc1ccc(F)cc1: hydrolysis of the C(=O)-N bond, 8
O=C(NOc1ccccc1)Nc1ccc(F)cc1 + ClCl → O=C(NOc1ccccc1)Nc1ccc(F)cc1Cl + Cl: chlorination of the aromatic ring, -123
O=C(NOc1ccccc1)Nc1ccc(F)cc1 + ClCl → O=C(NOc1ccccc1)Nc1ccc(F)c(Cl)c1 + Cl: chlorination of the aromatic ring, -111